Geometry, computed (gas phase, Å, at the energy minimum)

36
C12H17N3O3S
C 0.005 -2.484 4.441
N -0.431 -0.229 3.718
O 0.420 -1.448 0.486
H 0.977 -0.643 -2.081
C 0.609 -4.956 4.492
H -1.336 -0.394 -0.937
H 1.606 0.727 -3.000
C -0.266 2.436 -4.215
H -0.986 0.174 -3.275
O -0.669 2.174 -2.885
H 1.610 2.130 -1.041
H -2.158 1.172 -1.111
C 1.204 1.134 -0.875
H 1.567 -4.772 4.008
H -1.608 4.101 -4.399
H 1.911 0.576 -0.267
C -0.533 0.810 -2.508
N 0.196 -2.379 3.151
S -0.480 -1.007 5.159
H 0.799 2.219 -4.345
H 0.008 4.528 -3.829
C 0.073 -0.664 1.351
C -1.197 0.665 -1.153
C -0.061 -1.092 2.790
H 0.682 -5.789 5.183
H -0.249 4.130 -5.532
H -0.497 1.171 1.950
C 0.918 0.438 -2.208
C 0.180 -3.732 5.238
H -0.104 -5.172 3.698
H -0.822 1.784 -4.899
H -0.398 2.306 -0.000
N -0.220 0.634 1.147
C -0.171 1.256 -0.168
C -0.547 3.888 -4.513
O -0.031 -3.692 6.431

Structure: CCO[C@H]1CC[C@H](NC(=O)c2nsc(C(C)=O)n2)C1

27
C8H16FNO
C -1.414 0.816 2.189
H 0.517 -1.597 -1.071
H -1.132 0.070 -0.549
C 1.825 -0.261 0.825
C -0.088 0.379 -0.562
H 2.913 -1.120 -0.885
H -2.646 -0.809 2.857
C 0.844 -0.581 -1.319
C -0.404 -0.780 -3.383
C -2.251 0.130 3.239
C 2.195 -0.339 -0.653
H 0.663 1.572 1.043
N 0.872 -0.461 -2.757
H -0.652 -1.820 -3.170
F -0.039 1.629 -1.190
H -2.014 1.037 1.299
H 1.130 0.489 -2.993
H 2.583 0.205 1.449
H -0.314 -0.673 -4.461
H -1.018 1.767 2.562
H -1.236 -0.153 -3.043
O -0.334 -0.039 1.853
H -3.087 0.766 3.528
H -1.652 -0.082 4.122
C 0.499 0.505 0.854
H 1.635 -1.262 1.217
H 2.604 0.612 -1.003

Structure: CCO[C@H]1CC[C@H](NC)[C@@H]1F

27
C8H16FNO
H -1.574 0.283 -1.628
C 0.831 -1.086 3.825
H 0.643 -1.742 1.786
H 0.340 -0.402 4.515
C -0.296 1.958 0.352
H 1.876 -0.796 3.737
C -0.227 -1.155 -3.368
H 0.781 -2.093 4.236
H 0.631 2.349 0.767
C 0.082 -0.296 -0.430
H -1.304 -1.304 -3.444
H 0.180 -1.933 -2.712
H -1.115 2.549 0.756
H 1.031 0.373 -2.900
H -0.896 -1.311 2.550
N 0.033 0.204 -2.916
H -0.177 -1.354 -0.420
C -0.267 1.950 -1.189
C -0.418 0.490 0.776
H 0.712 2.262 -1.554
C -0.500 0.492 -1.605
H -1.005 2.609 -1.639
H 0.198 -1.291 -4.360
C 0.164 -1.038 2.473
F 1.471 -0.215 -0.494
H -1.474 0.215 0.910
O 0.279 0.282 1.975

Structure: CCO[C@H]1CC[C@@H](NC)[C@H]1F

22
C6H13NO2
N -0.796 1.139 1.360
C -0.437 -0.323 -1.923
H 1.492 -1.016 1.825
H -0.220 -1.895 0.391
C 0.475 0.872 2.005
C -0.980 0.143 0.354
H 0.511 1.344 2.983
C 0.557 0.028 -3.003
H 0.327 -0.514 -3.918
H 0.270 -1.001 3.089
O -0.101 0.404 -0.755
H -1.455 -0.061 -2.231
H 1.494 1.121 0.390
H -0.419 -1.399 -1.721
C -0.580 -1.136 1.083
H -2.006 0.139 -0.023
H -0.863 2.085 1.009
O 1.586 1.410 1.306
H 0.529 1.095 -3.214
C 0.496 -0.664 2.080
H -1.446 -1.538 1.605
H 1.566 -0.235 -2.690

Structure: CCO[C@H]1CC[C@@H](O)N1

38
C13H19N3O3
H 1.580 0.201 -0.704
H 0.130 -2.077 -6.178
H 1.973 1.163 6.091
C 1.837 0.171 5.666
O 1.530 -0.221 1.643
H -0.781 1.428 -1.711
C 0.198 0.851 3.993
H 1.867 -0.146 3.536
H -2.205 2.412 5.508
C -0.253 -0.354 -4.960
H 0.164 0.645 -4.790
O -0.155 0.522 0.358
H 0.260 -2.008 0.066
H -1.903 -1.279 -0.940
H -1.346 -2.545 -2.047
N -0.511 1.391 5.002
N -2.203 2.123 3.474
H 1.581 -1.202 -5.682
H -1.914 -0.159 -3.089
H 0.539 -0.537 -6.946
C -0.142 0.605 -2.030
H 1.009 -1.980 -1.532
C 0.549 -1.088 -6.007
C -1.494 1.584 2.478
N 1.351 0.252 4.306
C 0.242 -1.523 -0.907
C -0.286 0.931 2.657
C -0.953 -0.517 -2.707
H 0.601 1.007 -2.716
C 0.524 -0.029 -0.802
O -0.225 -1.114 -3.770
H -1.906 1.675 1.483
H -1.292 -0.224 -5.285
C -1.105 -1.573 -1.623
H 2.790 -0.349 5.652
H 1.138 -0.373 6.299
C -1.652 1.985 4.682
C 0.462 0.352 1.532

Structure: CCO[C@H]1CC[C@H](OC(=O)c2cncnc2NC)C1

38
C13H19N3O3
H 1.496 -3.881 -2.367
H 1.338 2.195 -2.431
C 1.354 -1.891 -1.638
H -0.027 -2.672 1.982
H 2.888 1.901 -1.654
H -0.730 -0.858 3.486
C 1.719 -0.544 -1.925
H 0.814 0.378 -0.353
O -0.571 1.309 1.022
C 1.811 1.853 -1.511
H -3.379 -0.224 1.508
C -1.921 -1.837 1.245
N 2.440 -0.276 -3.033
C -1.295 2.455 0.591
H 0.642 -0.152 2.615
O 0.314 -1.385 0.403
C -0.440 -1.751 1.578
H -0.139 3.874 1.717
C 2.767 -1.296 -3.812
C -1.322 0.470 1.896
O 0.274 -3.523 -0.284
H -1.602 3.335 2.546
H -1.724 4.470 1.204
C -0.364 -0.553 2.505
C -2.371 -0.370 1.124
C 0.599 -2.374 -0.466
N 2.470 -2.587 -3.653
H -2.343 2.192 0.417
C 1.762 -2.849 -2.553
H -2.105 -2.427 0.352
H 3.349 -1.046 -4.691
C -1.183 3.600 1.576
H -0.869 2.739 -0.371
H -1.785 1.088 2.668
N 1.397 0.511 -1.165
H 1.527 2.506 -0.690
H -2.426 -2.329 2.077
H -2.366 -0.051 0.083

Structure: CCO[C@H]1CC[C@@H](OC(=O)c2cncnc2NC)C1